## Calculated conformers of CO/C(COC(F)(F)F)=N\CCO (gas phase, atoms numbered as in the SMILES, hydrogens last, machine-learned potential, ±0.004 eV)

| conformer | shape | ΔE (eV) |
| --- | --- | --- |
| 1 | C1-O2-C3-C4 11°; O2-C3-C4-O5 66°; C3-C4-O5-C6 -172°; C4-O5-C6-F7 63°; C3-N10-C11-C12 -176° | 0.000 |
| 2 | C1-O2-C3-C4 1°; O2-C3-C4-O5 64°; C3-C4-O5-C6 -167°; C4-O5-C6-F7 -176°; C3-N10-C11-C12 171°; hydrogen bond O13-H···N10 2.30 Å | 0.003 |
| 3 | C1-O2-C3-C4 -1°; O2-C3-C4-O5 58°; C3-C4-O5-C6 68°; C4-O5-C6-F7 172°; C3-N10-C11-C12 172°; hydrogen bond O13-H···N10 2.29 Å | 0.020 |
| 4 | C1-O2-C3-C4 -23°; O2-C3-C4-O5 -55°; C3-C4-O5-C6 -77°; C4-O5-C6-F7 -176°; C3-N10-C11-C12 110° | 0.056 |